**Deprotonation enthalpies, computed (gas phase, 298.15 K, ±0.02 eV)**

**CCc1cc(N)ccn1**

ion formed	atom	deprotonation enthalpy (eV)
CCc1cc([NH-])ccn1	N	15.509

**CCc1cc(OC(C)=O)ccn1**

ion formed	atom	deprotonation enthalpy (eV)
[CH2-]C(=O)Oc1ccnc(CC)c1	C	15.427